Bonds broken and formed (computed, gas phase, 298.15 K, bond dissociation enthalpies in kJ/mol, ±3 kJ/mol):

Nc1cc(Cc2ccccc2)[nH]n1 + BrBr (bromine) -> NBr + Brc1cc(Cc2ccccc2)[nH]n1; broken N-C in Nc1cc(Cc2ccccc2)[nH]n1 454.9, Br-Br in BrBr (bromine) 192.5; formed N-Br in NBr 217.8, C-Br in Brc1cc(Cc2ccccc2)[nH]n1 355.2; ΔH 647.4 - 573.0 = 74.4 kJ/mol

Nc1cc(Cl)[nH]n1 + CCl (chloromethane) -> CNc1cc(Cl)[nH]n1 + Cl (hydrogen chloride); broken N-H in Nc1cc(Cl)[nH]n1 381.4, C-Cl in CCl (chloromethane) 349.7; formed N-C in CNc1cc(Cl)[nH]n1 303.5, H-Cl in Cl (hydrogen chloride) 431.1; ΔH 731.1 - 734.6 = -3.5 kJ/mol

Nc1ccc(-c2cc(CCl)[nH]n2)cc1 + Cl (hydrogen chloride) -> Nc1ccc(-c2cc(Cl)[nH]n2)cc1 + CCl (chloromethane); broken C-C in Nc1ccc(-c2cc(CCl)[nH]n2)cc1 450.1, Cl-H in Cl (hydrogen chloride) 431.1; formed C-Cl in Nc1ccc(-c2cc(Cl)[nH]n2)cc1 421.2, C-H in CCl (chloromethane) 414.8; ΔH 881.2 - 836.0 = 45.2 kJ/mol